Geometry (computed, gas phase, Å, at the energy minimum):

32
C10H19NOS
C -1.12 -0.87 1.12
C 0.16 2.26 -0.86
O -1.04 1.19 2.50
C 1.02 0.26 0.29
C 2.21 -0.02 -0.62
H 1.94 0.02 -1.68
C 1.43 -2.54 0.15
H 1.32 -0.03 1.30
H -1.87 1.87 -0.36
S 2.96 -1.63 -0.24
H -0.59 -2.65 -0.57
C -0.22 -0.58 -0.10
N 0.69 1.69 0.38
H -0.45 1.57 1.82
H 1.51 2.20 0.67
H 3.00 0.71 -0.45
C -1.18 1.60 -1.15
C -0.99 0.09 -1.25
C 0.25 -1.96 -0.61
H 0.54 -1.89 -1.67
H -2.56 0.75 1.16
H -1.96 -0.41 -1.36
H -0.45 -0.10 -2.18
H -1.89 -1.57 0.78
H 1.61 -3.57 -0.14
H -2.48 -0.21 2.62
H -0.52 -1.39 1.87
C -1.86 0.26 1.84
H 0.03 3.33 -0.70
H 0.84 2.13 -1.71
H -1.58 1.99 -2.08
H 1.26 -2.52 1.23
SMILES: OCC[C@@]12CCCN[C@@H]1CSCC2

23
C10H10O3
H -1.75 1.63 -4.30
C 1.04 0.31 1.90
H -0.49 -2.88 3.46
O 0.92 -0.74 -0.27
C 0.12 -1.92 1.65
C 0.16 0.10 -1.02
H -1.11 2.34 -1.69
C -0.11 0.59 -3.43
H 1.47 1.19 1.44
O -0.72 0.79 -0.55
C 0.67 -0.77 1.11
H 1.49 -0.51 -2.62
O -1.24 2.59 -2.61
H 0.16 -0.98 4.90
H -2.15 0.74 -2.82
C 0.58 0.04 -2.43
H -0.16 -2.73 0.99
H 1.13 1.06 3.90
H 0.30 0.47 -4.43
C -0.07 -1.99 3.02
C 0.30 -0.92 3.83
C -1.39 1.37 -3.30
C 0.85 0.23 3.27
SMILES: O=C(/C=C\CO)Oc1ccccc1

30
C10H16O4
H -1.64 1.66 -1.31
C -0.11 -2.78 1.02
C 0.40 -0.84 2.51
C -1.16 -3.54 0.70
C -0.21 2.42 -2.38
H 1.69 0.68 -1.52
C 0.16 1.09 -3.01
H -1.07 -4.61 0.60
H -0.78 3.02 -3.09
H -0.01 -1.45 3.31
C 0.88 0.17 -2.04
H 0.87 -3.23 1.17
C 0.68 1.70 2.00
H -2.13 -3.10 0.54
H -1.23 -0.97 1.08
C -0.20 -1.30 1.18
O -1.23 -0.66 -1.20
O 0.59 -0.67 0.14
H 1.71 1.47 1.73
O -0.63 0.86 3.80
C -0.06 -0.42 -1.01
H 1.48 -0.99 2.47
C 0.09 0.61 2.85
H 0.69 2.98 -2.13
O -0.92 2.28 -1.16
H 0.12 1.78 1.07
H 0.80 1.28 -3.88
H -0.74 0.59 -3.38
H 1.32 -0.68 -2.57
H 0.62 2.64 2.53
SMILES: C=C[C@@H](CC(C)=O)OC(=O)CCCO

17
C5H5F3O4
H 0.63 2.49 -0.64
H 1.97 -3.48 0.52
C -0.08 0.64 0.20
C 0.68 -2.06 -0.42
F -0.78 3.08 1.54
O 1.40 -1.12 0.29
F -1.32 4.06 -0.31
C -0.31 1.97 -0.48
C 0.94 -3.40 0.19
H -0.76 1.77 -1.45
H 0.71 -4.16 -0.55
O -0.80 0.06 0.95
F -2.46 2.38 0.39
H 0.28 -3.51 1.05
O 1.15 0.19 -0.23
O -0.03 -1.79 -1.34
C -1.23 2.87 0.30
SMILES: CC(=O)OOC(=O)CC(F)(F)F

20
C9H7NO3
C 0.41 0.48 -2.04
C 0.16 0.22 1.74
H -1.43 2.61 -2.41
O -0.54 2.95 -2.49
C 0.31 1.93 -2.35
C 0.15 -0.05 -0.67
O -0.37 -0.88 4.15
H 0.18 -0.24 -2.83
C -0.61 -1.86 0.76
C 1.53 1.50 -2.30
H 2.59 1.62 -2.34
C -0.34 -1.06 1.86
H 0.35 0.81 2.62
C -0.36 -1.34 -0.51
H -1.00 -2.86 0.90
O -1.05 -2.73 3.28
C 0.40 0.72 0.47
H 0.80 1.72 0.35
N -0.61 -1.60 3.20
H -0.55 -1.95 -1.38
SMILES: O=[N+]([O-])c1ccc([C@@H]2C=C2O)cc1